# Calculated conformers of CCC/C=C\C(=O)CO (isolated molecules, atoms numbered as in the SMILES, hydrogens last, ±0.4 kJ/mol)

conformer,shape,energy above the lowest (kJ/mol)
1,C1-C2-C3-C4 -179°; C2-C3-C4-C5 -89°; C4-C5-C6-O7 11°; C5-C6-C8-O9 -180°; C6-C8-O9-H21 -1°; hydrogen bond O9-H···O7 2.00 Å,0.00
2,C1-C2-C3-C4 67°; C2-C3-C4-C5 -110°; C4-C5-C6-O7 12°; C5-C6-C8-O9 -180°; C6-C8-O9-H21 0°; hydrogen bond O9-H···O7 2.00 Å,1.09
3,C1-C2-C3-C4 -60°; C2-C3-C4-C5 -89°; C4-C5-C6-O7 13°; C5-C6-C8-O9 -180°; C6-C8-O9-H21 -1°; hydrogen bond O9-H···O7 2.00 Å,2.46
4,C1-C2-C3-C4 -177°; C2-C3-C4-C5 -104°; C4-C5-C6-O7 180°; C5-C6-C8-O9 177°; C6-C8-O9-H21 3°; hydrogen bond O9-H···O7 1.96 Å,8.00